Conformers, computed (gas phase, atoms numbered as in the SMILES, hydrogens last, machine-learned potential, ±0.1 kcal/mol)

CCO[C@@H]1CC[C@@H](N)[C@@]2(C(C)(C)C)CC[C@@H]12

conformer: shape, relative energy (kcal/mol)
1: C1-C2-O3-C4 180°; C2-O3-C4-C5 -78°; C6-C7-N8-H28 -168°; C7-C9-C10-C11 72°, 0.00
2: C1-C2-O3-C4 178°; C2-O3-C4-C5 -169°; C6-C7-N8-H28 -48°; C7-C9-C10-C11 54°, 0.69
3: C1-C2-O3-C4 85°; C2-O3-C4-C5 -154°; C6-C7-N8-H28 -166°; C7-C9-C10-C11 73°, 1.10
4: C1-C2-O3-C4 -177°; C2-O3-C4-C5 -157°; C6-C7-N8-H28 -59°; C7-C9-C10-C11 73°, 1.15
5: C1-C2-O3-C4 -85°; C2-O3-C4-C5 -86°; C6-C7-N8-H28 -168°; C7-C9-C10-C11 -49°, 1.17

CCO[C@@H]1CC[C@H](N)[C@@]2(C(C)(C)C)CC[C@H]12

1: C1-C2-O3-C4 -177°; C2-O3-C4-C5 -77°; C6-C7-N8-H28 56°; C7-C9-C10-C11 76°; O3 on C4 axial; N8 on C7 equatorial; C10 on C9 axial; C14 on C9 equatorial; C15 on C16 equatorial, 0.00
2: C1-C2-O3-C4 179°; C2-O3-C4-C5 -81°; C6-C7-N8-H28 -63°; C7-C9-C10-C11 -43°; O3 on C4 axial; N8 on C7 equatorial; C10 on C9 axial; C14 on C9 equatorial; C15 on C16 equatorial, 0.69
3: C1-C2-O3-C4 -179°; C2-O3-C4-C5 -154°; C6-C7-N8-H28 -49°; C7-C9-C10-C11 -43°; O3 on C4 axial; N8 on C7 equatorial; C10 on C9 axial; C14 on C9 equatorial; C15 on C16 equatorial, 0.91
4: C1-C2-O3-C4 -85°; C2-O3-C4-C5 -85°; C6-C7-N8-H28 172°; C7-C9-C10-C11 77°; O3 on C4 axial; N8 on C7 equatorial; C10 on C9 axial; C14 on C9 equatorial; C15 on C16 equatorial, 1.24

CCO[C@H]1CC[C@H](N)CC1

1: C1-C2-O3-C4 -178°; C2-O3-C4-C5 162°; C6-C7-N8-H22 60°; O3 on C4 equatorial; N8 on C7 equatorial, 0.00
2: C1-C2-O3-C4 170°; C2-O3-C4-C5 68°; C6-C7-N8-H22 61°; O3 on C4 axial; N8 on C7 axial, 0.35
3: C1-C2-O3-C4 -85°; C2-O3-C4-C5 153°; C6-C7-N8-H22 178°; O3 on C4 equatorial; N8 on C7 equatorial, 1.11
4: C1-C2-O3-C4 -85°; C2-O3-C4-C5 153°; C6-C7-N8-H22 -63°; O3 on C4 equatorial; N8 on C7 equatorial, 1.48